Heats of reaction, computed (isolated molecules, 298.15 K, ±0.6 kcal/mol):

| reaction | type | heat of reaction (kcal/mol) |
| --- | --- | --- |
| COc1cocc1F + chlorine (ClCl) ⇌ COc1c(F)coc1Cl + hydrogen chloride (Cl) | chlorination of the aromatic ring | -24.4 |
| COc1cocc1F + chlorine (ClCl) ⇌ COc1coc(Cl)c1F + hydrogen chloride (Cl) | chlorination of the aromatic ring | -25.5 |
| COc1cocc1F + nitric acid (O[N+](=O)[O-]) ⇌ COc1coc([N+](=O)[O-])c1F + water (O) | nitration of the aromatic ring with nitric acid | -22.8 |
| COc1cocc1F + chlorine (ClCl) ⇌ Fc1cocc1OCCl + hydrogen chloride (Cl) | chlorination of a saturated carbon | -29.6 |
| COc1cocc1F + nitric acid (O[N+](=O)[O-]) ⇌ COc1c(F)coc1[N+](=O)[O-] + water (O) | nitration of the aromatic ring with nitric acid | -22.2 |